Computed enthalpies of homolysis of O=C1CC(S)CN1CO (isolated molecules, 298.15 K, machine-learned potential, ±0.5 kcal/mol):

bond  radicals formed                              enthalpy of homolysis (kcal/mol)
C-S   O=C1C[CH]CN1CO + sulfanyl radical ([SH])     72.3
S-H   O=C1CC([S])CN1CO + hydrogen atom ([H])       87.8
C-O   [CH2]N1CC(S)CC1=O + hydroxyl radical ([OH])  91.2
C-H   O=C1CC(S)CN1[CH]O + hydrogen atom ([H])      91.7
C-H   O=C1CC(S)[CH]N1CO + hydrogen atom ([H])      92.6
C-H   O=C1C[C](S)CN1CO + hydrogen atom ([H])       92.7
C-H   O=C1[CH]C(S)CN1CO + hydrogen atom ([H])      95.1
C-N   O=C1CC(S)C[N]1 + [CH2]O                      96.5
O-H   [O]CN1CC(S)CC1=O + hydrogen atom ([H])       107.0